# Calculated conformers (gas phase, atoms numbered as in the SMILES, hydrogens last, from a machine-learned potential, ±0.1 kcal/mol)

## C/C=C\C1CC1

conformer: shape; relative energy (kcal/mol)
1: C2-C3-C4-C5 76°; 0.00
2: C2-C3-C4-C5 -36°; 1.76

## C/C=C\CC(C)C

conformer: shape | relative energy (kcal/mol)
1: C2-C3-C4-C5 112°; C3-C4-C5-C6 -65° | 0.00
2: C2-C3-C4-C5 92°; C3-C4-C5-C6 60° | 0.50
3: C2-C3-C4-C5 101°; C3-C4-C5-C6 59° | 0.53
4: C2-C3-C4-C5 104°; C3-C4-C5-C6 58° | 0.60

## C/C=C/CC(F)(F)F

1: C2-C3-C4-C5 119°; C3-C4-C5-F6 -62° | 0.00
2: C2-C3-C4-C5 0°; C3-C4-C5-F6 180° | 1.76

## C/C=C\CC(F)(F)F

1: C2-C3-C4-C5 102°; C3-C4-C5-F6 58° | 0.00
2: C2-C3-C4-C5 1°; C3-C4-C5-F6 -62° | 4.94